Reaction enthalpies from bond strengths (calculated, isolated molecules, 298.15 K, bond dissociation enthalpies in kcal/mol, from a machine-learned potential, ±0.5 kcal/mol)

CC(C)CNC(=O)NCCl + hydrogen fluoride, F → fluoromethane, CF + CCCNC(=O)NCCl
Broken: C-C in CC(C)CNC(=O)NCCl 89.4, F-H in hydrogen fluoride, F 136.3
Formed: C-F in fluoromethane, CF 110.3, C-H in CCCNC(=O)NCCl 99.3
ΔH = 225.7 - 209.6 = 16.1 kcal/mol